Bonds broken and formed, computed (gas phase, 298.15 K, bond dissociation enthalpies in kcal/mol, ±0.5 kcal/mol):

O=C(O)CC(=O)S + hydrogen fluoride, F → O=C(F)CC(=O)S + water, O; broken C-O in O=C(O)CC(=O)S 108.8, F-H in hydrogen fluoride, F 136.3; formed C-F in O=C(F)CC(=O)S 119.9, O-H in water, O 118.6; ΔH 245.1 - 238.5 = 6.6 kcal/mol